## Reaction enthalpies from bond strengths, computed (gas phase, 298.15 K, bond dissociation enthalpies in kJ/mol, from a machine-learned potential, ±2 kJ/mol)

CCc1ccnc(OC(C)=O)c1 + methane (C) -> CCCc1ccnc(OC(C)=O)c1 + hydrogen ([H][H]); broken C-H in CCc1ccnc(OC(C)=O)c1 426.8, C-H in methane (C) 438.0; formed C-C in CCCc1ccnc(OC(C)=O)c1 377.8, H-H in hydrogen ([H][H]) 435.4; ΔH 864.8 - 813.2 = 51.6 kJ/mol